Isomers, computed (isolated molecules, 298.15 K)

**C9H17NO2 (±0.2 kcal/mol)**

isomer	relative enthalpy (kcal/mol)
CC1(C)CC[C@](C)(O)[C@H]1C(N)=O	3.8
CC1(C)CC[C@](C)(O)[C@@H]1C(N)=O	0.0

**C12H14F3NO2 (±0.3 kcal/mol)**

isomer	relative enthalpy (kcal/mol)
CO/C(Cc1ccc(C)cc1)=N\COC(F)(F)F	2.8
CO/C(Cc1ccc(C)cc1)=N/COC(F)(F)F	0.0

**C10H18O (±0.2 kcal/mol)**

isomer	relative enthalpy (kcal/mol)
OC[C@H]1CCCC[C@H]1C1CC1	1.3
OC[C@H]1CCCC[C@@H]1C1CC1	0.0

**C13H10F3NO (±0.8 kcal/mol)**

isomer	relative enthalpy (kcal/mol)
C#CC/C=N/C(=O)Cc1ccc(C(F)(F)F)cc1	50.6
CC#CCC(=O)/N=C/c1ccc(C(F)(F)F)cc1	45.7
FC(F)(F)c1ccc(-c2ccc([C@H]3CO3)[nH]2)cc1	29.3
FC(F)(F)c1ccc(/C=N/Cc2ccco2)cc1	28.9
COc1ccc(-c2cccnc2C(F)(F)F)cc1	17.2
N#C[C@H]1CC[C@@H](c2ccc(C(F)(F)F)cc2)C1=O	8.6
FC(F)(F)O[C@H](c1ccccc1)c1ccncc1	8.1
FC(F)(F)Oc1cccc(Cc2ccncc2)c1	7.2
FC(F)(F)Oc1cccnc1Cc1ccccc1	6.3
N#Cc1ccc([C@H]2CC[C@H](C(F)(F)F)C2=O)cc1	5.2
OCc1ncccc1-c1ccc(C(F)(F)F)cc1	4.4
Cc1ccc(-c2cccnc2OC(F)(F)F)cc1	0.0

**C5H6ClFO2 (±0.19 kcal/mol)**

isomer	relative enthalpy (kcal/mol)
O=C(/C=C(/O)F)CCCl	12.9
O=C(/C=C(\O)F)CCCl	0.0

**C10H19N (±0.2 kcal/mol)**

isomer	relative enthalpy (kcal/mol)
C1CC[C@H]2CCNC[C@H]2CC1	0.8
C1CC[C@H]2CCNC[C@@H]2CC1	0.0